Proton affinities of CC(=O)OC1CC(=O)N(C)C1 (calculated, isolated molecules, 298.15 K, ±0.02 eV)

| ion formed | atom | proton affinity (eV) |
| --- | --- | --- |
| CC(=O)OC1CC(=[OH+])N(C)C1 | O | 9.434 |
| CC(=[OH+])OC1CC(=O)N(C)C1 | O | 8.459 |
| CC(=O)[OH+]C1CC(=O)N(C)C1 | O | 7.737 |